Computed conformers (isolated molecules, atoms numbered as in the SMILES, hydrogens last, ±0.4 kJ/mol):

**CN(C=O)Cc1ccco1**

conformer	shape	energy above the lowest (kJ/mol)
1	C1-N2-C3-O4 -174°; C1-N2-C5-C6 77°; N2-C5-C6-C7 95°	0.0
2	C1-N2-C3-O4 -3°; C1-N2-C5-C6 -65°; N2-C5-C6-C7 113°	0.8
3	C1-N2-C3-O4 180°; C1-N2-C5-C6 -56°; N2-C5-C6-C7 121°	1.5
4	C1-N2-C3-O4 -180°; C1-N2-C5-C6 58°; N2-C5-C6-C7 -116°	1.5
5	C1-N2-C3-O4 -1°; C1-N2-C5-C6 -73°; N2-C5-C6-C7 -22°	2.8

**CN(C=O)Cc1cccs1**

conformer	shape	energy above the lowest (kJ/mol)
1	C1-N2-C3-O4 171°; C1-N2-C5-C6 -79°; N2-C5-C6-C7 -77°	0.0
2	C1-N2-C3-O4 1°; C1-N2-C5-C6 62°; N2-C5-C6-C7 -124°	0.9
3	C1-N2-C3-O4 -2°; C1-N2-C5-C6 -71°; N2-C5-C6-C7 -28°	3.2
4	C1-N2-C3-O4 -2°; C1-N2-C5-C6 -69°; N2-C5-C6-C7 -38°	3.2
5	C1-N2-C3-O4 3°; C1-N2-C5-C6 63°; N2-C5-C6-C7 62°	3.9

**CN(C=O)Cc1ccncc1**

conformer	shape	energy above the lowest (kJ/mol)
1	C1-N2-C3-O4 -174°; C1-N2-C5-C6 71°; N2-C5-C6-C7 55°	0.0
2	C1-N2-C3-O4 -173°; C1-N2-C5-C6 73°; N2-C5-C6-C7 -108°	0.1
3	C1-N2-C3-O4 0°; C1-N2-C5-C6 -68°; N2-C5-C6-C7 147°	2.4
4	C1-N2-C3-O4 0°; C1-N2-C5-C6 -67°; N2-C5-C6-C7 143°	2.5

**COC(=O)CN(C=O)CC(C)(C)C**

conformer	shape	energy above the lowest (kJ/mol)
1	C1-O2-C3-O4 1°; O2-C3-C5-N6 174°; C3-C5-N6-C7 -82°; C5-N6-C7-O8 -9°; C5-N6-C9-C10 97°	0.0
2	C1-O2-C3-O4 -2°; O2-C3-C5-N6 -157°; C3-C5-N6-C7 66°; C5-N6-C7-O8 -2°; C5-N6-C9-C10 83°	0.8
3	C1-O2-C3-O4 -1°; O2-C3-C5-N6 169°; C3-C5-N6-C7 90°; C5-N6-C7-O8 -170°; C5-N6-C9-C10 -99°	3.8
4	C1-O2-C3-O4 2°; O2-C3-C5-N6 0°; C3-C5-N6-C7 83°; C5-N6-C7-O8 8°; C5-N6-C9-C10 -97°	4.7

**COC(=O)CN(C=O)CC1CC1**

conformer	shape	energy above the lowest (kJ/mol)
1	C1-O2-C3-O4 2°; O2-C3-C5-N6 -174°; C3-C5-N6-C7 -105°; C5-N6-C7-O8 -3°; C5-N6-C9-C10 58°	0.0
2	C1-O2-C3-O4 -2°; O2-C3-C5-N6 174°; C3-C5-N6-C7 85°; C5-N6-C7-O8 3°; C5-N6-C9-C10 61°	1.5
3	C1-O2-C3-O4 -1°; O2-C3-C5-N6 180°; C3-C5-N6-C7 98°; C5-N6-C7-O8 3°; C5-N6-C9-C10 -69°	3.8
4	C1-O2-C3-O4 -1°; O2-C3-C5-N6 179°; C3-C5-N6-C7 97°; C5-N6-C7-O8 4°; C5-N6-C9-C10 -73°	3.8
5	C1-O2-C3-O4 -1°; O2-C3-C5-N6 154°; C3-C5-N6-C7 85°; C5-N6-C7-O8 -173°; C5-N6-C9-C10 64°	4.7

**COC(=O)CN(C=O)CC1CCC1**

conformer	shape	energy above the lowest (kJ/mol)
1	C1-O2-C3-O4 -1°; O2-C3-C5-N6 -165°; C3-C5-N6-C7 73°; C5-N6-C7-O8 2°; C5-N6-C9-C10 73°	0.0
2	C1-O2-C3-O4 1°; O2-C3-C5-N6 179°; C3-C5-N6-C7 -91°; C5-N6-C7-O8 -5°; C5-N6-C9-C10 75°	0.7
3	C1-O2-C3-O4 -1°; O2-C3-C5-N6 -177°; C3-C5-N6-C7 79°; C5-N6-C7-O8 3°; C5-N6-C9-C10 62°	0.9